Computed enthalpies of isomers of C8H10S (isolated molecules, 298.15 K, machine-learned potential, ±0.8 kJ/mol)

{"isomer": "C#C/C(=C/SC)C1CC1", "delta_h_relative_to_the_lowest_isomer_listed_kj_per_mol": 0.0}
{"isomer": "C#C/C(=C\\SC)C1CC1", "delta_h_relative_to_the_lowest_isomer_listed_kj_per_mol": 0.0}